**Isomers, computed (gas phase, 298.15 K)**

**C5H9NO4Si (±0.2 kcal/mol)**

| isomer | enthalpy above the lowest of these (kcal/mol) |
| --- | --- |
| CC(=O)OCC(=O)O/N=C\[SiH3] | 0.0 |
| CC(=O)OCC(=O)O/N=C/[SiH3] | 0.2 |

**C5H12N2 (±0.17 kcal/mol)**

| isomer | enthalpy above the lowest of these (kcal/mol) |
| --- | --- |
| C/C=C/N(C)CN | 0.0 |
| C/C=C\N(C)CN | 4.0 |

**C3H4F3NO2S (±0.5 kcal/mol)**

| isomer | enthalpy above the lowest of these (kcal/mol) |
| --- | --- |
| O/N=C(\CS)OC(F)(F)F | 0.0 |
| O=[N+]([O-])CSCC(F)(F)F | 23.0 |

**C12H13F3O2 (±0.7 kcal/mol)**

| isomer | enthalpy above the lowest of these (kcal/mol) |
| --- | --- |
| O=C(O)C[C@@H](CCC(F)(F)F)c1ccccc1 | 0.0 |
| O=C(O)CCCCc1ccc(C(F)(F)F)cc1 | 2.4 |
| CC(C)c1cccc(C(=O)OCC(F)(F)F)c1 | 9.9 |
| CC(=O)C[C@@H](CO)c1ccc(C(F)(F)F)cc1 | 20.9 |
| Cc1ccc(C[C@@H](CC=O)OC(F)(F)F)cc1 | 23.0 |
| Cc1ccc([C@@H](CC=O)COC(F)(F)F)cc1 | 24.8 |
| O=CC[C@@H](CCc1ccccc1)OC(F)(F)F | 25.2 |
| O=CC[C@@H](CO)Cc1ccc(C(F)(F)F)cc1 | 28.0 |
| CC(=O)CCOCc1ccc(C(F)(F)F)cc1 | 30.2 |
| COc1ccc([C@@H](CC=O)CC(F)(F)F)cc1 | 33.7 |
| COCC[C@@H](C=O)c1ccc(C(F)(F)F)cc1 | 37.7 |
| COC[C@@H](CC=O)c1ccc(C(F)(F)F)cc1 | 38.3 |